Computed effects of one substituent (isolated molecules, 298.15 K, from a machine-learned potential, ±0.5 kcal/mol)

Bond dissociation enthalpy:

substituent,molecule,product,bond dissociation enthalpy (kcal/mol)
vinyl,C=CCOCOC,C=C[CH]OCOC + [H],81.8
2-thienyl,COCOCc1cccs1,COCO[CH]c1cccs1 + [H],85.9
carboxy,COCOCC(=O)O,COCO[CH]C(=O)O + [H],90.1
cyclopropyl,COCOCC1CC1,COCO[CH]C1CC1 + [H],94.1
nitro,COCOC[N+](=O)[O-],COCO[CH][N+](=O)[O-] + [H],94.2
acetamido,COCOCNC(C)=O,COCO[CH]NC(C)=O + [H],95.1
methoxymethyl,COCCOCOC,COC[CH]OCOC + [H],95.6
methyl,CCOCOC,C[CH]OCOC + [H],95.6
ethyl,CCCOCOC,CC[CH]OCOC + [H],96.0
methylsulfonyl,COCOCS(C)(=O)=O,COCO[CH]S(C)(=O)=O + [H],96.5
aminomethyl,COCOCCN,COCO[CH]CN + [H],96.6
trifluoromethoxy,COCOCOC(F)(F)F,COCO[CH]OC(F)(F)F + [H],99.4

Deprotonation enthalpy:

substituent,molecule,product,deprotonation enthalpy (kcal/mol)
carbamoyl,CC(=O)Nc1cc2cccc(C(N)=O)c2[nH]1,CC(=O)Nc1cc2cccc(C(N)=O)c2[n-]1,330.1
hydroxymethyl,CC(=O)Nc1cc2cccc(CO)c2[nH]1,CC(=O)Nc1cc2cccc(CO)c2[n-]1,333.6
hydroxy,CC(=O)Nc1cc2cccc(O)c2[nH]1,CC(=O)Nc1cc2cccc(O)c2[n-]1,335.4
bromo,CC(=O)Nc1cc2cccc(Br)c2[nH]1,CC(=O)Nc1cc2cccc(Br)c2[n-]1,336.9
chloro,CC(=O)Nc1cc2cccc(Cl)c2[nH]1,CC(=O)Nc1cc2cccc(Cl)c2[n-]1,337.4
fluoro,CC(=O)Nc1cc2cccc(F)c2[nH]1,CC(=O)Nc1cc2cccc(F)c2[n-]1,338.1
mercapto,CC(=O)Nc1cc2cccc(S)c2[nH]1,CC(=O)Nc1cc2cccc(S)c2[n-]1,338.5
tert-butyl,CC(=O)Nc1cc2cccc(C(C)(C)C)c2[nH]1,CC(=O)Nc1cc2cccc(C(C)(C)C)c2[n-]1,339.0
ethynyl,C#Cc1cccc2cc(NC(C)=O)[nH]c12,C#Cc1cccc2cc(NC(C)=O)[n-]c12,339.0
amino,CC(=O)Nc1cc2cccc(N)c2[nH]1,CC(=O)Nc1cc2cccc(N)c2[n-]1,339.2
methoxycarbonyl,COC(=O)c1cccc2cc(NC(C)=O)[nH]c12,COC(=O)c1cccc2cc(NC(C)=O)[n-]c12,341.6
methoxy,COc1cccc2cc(NC(C)=O)[nH]c12,COc1cccc2cc(NC(C)=O)[n-]c12,343.7